Reaction enthalpies from bond strengths, calculated (isolated molecules, 298.15 K, bond dissociation enthalpies in kJ/mol, machine-learned potential, ±3 kJ/mol)

CC(=O)Nc1c[nH]c2cc(O)ccc12 + hydrogen chloride, Cl → Oc1ccc2c(Cl)c[nH]c2c1 + acetamide, CC(N)=O: ΔH 23 kJ/mol
  broken: C-N in CC(=O)Nc1c[nH]c2cc(O)ccc12 486, Cl-H in hydrogen chloride, Cl 431
  formed: C-Cl in Oc1ccc2c(Cl)c[nH]c2c1 427, N-H in acetamide, CC(N)=O 467